**Conformers of CO[C@@H]1COC[C@@H](C(F)(F)C(=O)OCO)C[C@H]1S(C)(=O)=O (computed, isolated molecules, atoms numbered as in the SMILES, hydrogens last, from a machine-learned potential, ±0.1 kcal/mol)**

conformer: shape, relative energy (kcal/mol)
1: C1-O2-C3-C4 -84°; C6-C7-C8-F9 68°; C7-C8-C11-O12 -70°; C8-C11-O13-C14 -178°; C11-O13-C14-O15 67°; hydrogen bond O15-H···O12 2.25 Å, 0.00
2: C1-O2-C3-C4 -85°; C6-C7-C8-F9 -163°; C7-C8-C11-O12 -26°; C8-C11-O13-C14 175°; C11-O13-C14-O15 68°; hydrogen bond O15-H···O12 2.26 Å, 0.61
3: C1-O2-C3-C4 52°; C6-C7-C8-F9 -169°; C7-C8-C11-O12 -7°; C8-C11-O13-C14 178°; C11-O13-C14-O15 69°, 1.49
4: C1-O2-C3-C4 -102°; C6-C7-C8-F9 70°; C7-C8-C11-O12 112°; C8-C11-O13-C14 178°; C11-O13-C14-O15 -67°; hydrogen bond O15-H···O12 2.27 Å, 2.22
5: C1-O2-C3-C4 -92°; C6-C7-C8-F9 59°; C7-C8-C11-O12 -48°; C8-C11-O13-C14 -180°; C11-O13-C14-O15 -67°; hydrogen bond O15-H···O12 2.25 Å, 3.30